## Enthalpies of homolysis, calculated (isolated molecules, 298.15 K, some bonds left out, machine-learned potential, ±0.6 kcal/mol)

### COC(=O)COC(=O)C(O)SC

bond: radicals formed; enthalpy of homolysis (kcal/mol)
- C-O: [CH3] (methyl radical) + CSC(O)C(=O)OCC([O])=O; 90.4
- C-O: C[O] (methoxy radical) + CSC(O)C(=O)OC[C]=O; 100.9
- C-C: CO[C]=O + [CH2]OC(=O)C(O)SC; 91.9
- C-O: [CH2]C(=O)OC + CSC(O)C([O])=O; 80.6
- C-O: COC(=O)C[O] + CSC(O)[C]=O; 103.5
- C-C: COC(=O)CO[C]=O + CS[CH]O; 87.8
- C-O: COC(=O)COC(=O)[CH]SC + [OH] (hydroxyl radical); 82.9
- C-S: COC(=O)COC(=O)[CH]O + C[S]; 58.8
- C-S: COC(=O)COC(=O)C(O)[S] + [CH3] (methyl radical); 76.6
- C-H: [CH2]OC(=O)COC(=O)C(O)SC + [H] (hydrogen atom); 100.1
- C-H: COC(=O)[CH]OC(=O)C(O)SC + [H] (hydrogen atom); 95.5
- C-H: COC(=O)COC(=O)[C](O)SC + [H] (hydrogen atom); 84.7
- O-H: COC(=O)COC(=O)C([O])SC + [H] (hydrogen atom); 105.0
- C-H: [CH2]SC(O)C(=O)OCC(=O)OC + [H] (hydrogen atom); 95.8

### COC(=O)COC(=O)C(O)c1ccccc1

- C-O: [CH3] (methyl radical) + [O]C(=O)COC(=O)C(O)c1ccccc1; 90.6
- C-O: C[O] (methoxy radical) + O=[C]COC(=O)C(O)c1ccccc1; 101.1
- C-C: CO[C]=O + [CH2]OC(=O)C(O)c1ccccc1; 91.7
- C-O: COC(=O)C[O] + O=[C]C(O)c1ccccc1; 103.8
- C-C: COC(=O)CO[C]=O + O[CH]c1ccccc1; 79.7
- C-O: COC(=O)COC(=O)[CH]c1ccccc1 + [OH] (hydroxyl radical); 80.3
- C-C: COC(=O)COC(=O)[CH]O + [c]1ccccc1 (phenyl radical); 87.9
- C-H: [CH2]OC(=O)COC(=O)C(O)c1ccccc1 + [H] (hydrogen atom); 100.3
- C-H: COC(=O)[CH]OC(=O)C(O)c1ccccc1 + [H] (hydrogen atom); 94.0
- C-H: COC(=O)COC(=O)[C](O)c1ccccc1 + [H] (hydrogen atom); 76.8
- O-H: COC(=O)COC(=O)C([O])c1ccccc1 + [H] (hydrogen atom); 110.3
- C-H: COC(=O)COC(=O)C(O)c1[c]cccc1 + [H] (hydrogen atom); 113.0
- C-H: COC(=O)COC(=O)C(O)c1c[c]ccc1 + [H] (hydrogen atom); 112.9
- C-H: COC(=O)COC(=O)C(O)c1cc[c]cc1 + [H] (hydrogen atom); 113.1